Computed forces (±0.009 eV/Å), one bond to hydrogen stretched or pressed. Atoms in the order of the SMILES, hydrogens last

| molecule | bond | relaxed length (Å) | length (Å) | force on H, away from its neighbour (eV/Å) | energy above the relaxed shape (eV) |
| --- | --- | --- | --- | --- | --- |
| CC(=O)OOCc1cccs1 | C6–H16 | 1.09 | 1.30 | -3.87 | 0.52 |
| CC#C[C@@H](C)N=O | C5–H12 | 1.09 | 1.31 | -4.02 | 0.54 |